# Reaction enthalpies from bond strengths, computed (gas phase, 298.15 K, bond dissociation enthalpies in kJ/mol, ±2 kJ/mol)

CC(=O)NC(C)(C)CCN + hydrogen bromide (Br) → NCBr + CC(=O)NC(C)(C)C
Broken: C-C in CC(=O)NC(C)(C)CCN 350, Br-H in hydrogen bromide (Br) 365
Formed: C-Br in NCBr 285, C-H in CC(=O)NC(C)(C)C 432
ΔH = 715 - 717 = -2 kJ/mol

COC(=O)c1cccc(S(=O)(=O)NCCN)c1 + bromine (BrBr) → COC(=O)c1cccc(S(=O)(=O)NCBr)c1 + NCBr
Broken: C-C in COC(=O)c1cccc(S(=O)(=O)NCCN)c1 337, Br-Br in bromine (BrBr) 192
Formed: C-Br in COC(=O)c1cccc(S(=O)(=O)NCBr)c1 279, C-Br in NCBr 285
ΔH = 529 - 564 = -35 kJ/mol

N#CCC(=O)NCC(N)=O + hydrogen sulfide (S) → NC(=O)CNC(=O)CS + hydrogen cyanide (C#N)
Broken: C-C in N#CCC(=O)NCC(N)=O 482, S-H in hydrogen sulfide (S) 380
Formed: C-S in NC(=O)CNC(=O)CS 298, C-H in hydrogen cyanide (C#N) 528
ΔH = 862 - 826 = 36 kJ/mol

NC=CC=CCN + water (O) → NC=C(O)C=CCN + hydrogen ([H][H])
Broken: C-H in NC=CC=CCN 440, O-H in water (O) 496
Formed: C-O in NC=C(O)C=CCN 435, H-H in hydrogen ([H][H]) 435
ΔH = 936 - 870 = 66 kJ/mol